**Calculated conformers (gas phase, atoms numbered as in the SMILES, hydrogens last, ±0.4 kJ/mol)**

O=C(O)[C@@H]1C[C@@]2(F)c3ncncc3C[C@H](O)[C@@H]2[C@@H](Cl)[C@@H]1Cl

conformer: shape, energy above the lowest (kJ/mol)
1: O1-C2-O3-H22 -2°; O1-C2-C4-C5 114°; C14-C15-O16-H31 -82°; C2 on C4 axial; F7 on C6 axial; C8 on C6 equatorial; C15 on C17 equatorial; Cl19 on C18 equatorial; Cl21 on C20 equatorial, 0.00
2: O1-C2-O3-H22 -2°; O1-C2-C4-C5 114°; C14-C15-O16-H31 161°; C2 on C4 axial; F7 on C6 axial; C8 on C6 equatorial; C15 on C17 equatorial; Cl19 on C18 equatorial; Cl21 on C20 equatorial, 6.15
3: O1-C2-O3-H22 2°; O1-C2-C4-C5 -2°; C14-C15-O16-H31 -81°, 12.33
4: O1-C2-O3-H22 -3°; O1-C2-C4-C5 116°; C14-C15-O16-H31 78°; C2 on C4 axial; F7 on C6 axial; C8 on C6 equatorial; C15 on C17 equatorial; Cl19 on C18 equatorial; Cl21 on C20 equatorial, 12.69

O=C(c1csc(NC(=O)[C@@]2(Cl)CCCCNC2)c1)[C@H]1CCSC1

1: O1-C2-C3-C4 -175°; S5-C6-N7-C8 1°; C6-N7-C8-O9 1°; N7-C8-C10-Cl11 -15°; O1-C2-C19-C20 -103°, 0.00
2: O1-C2-C3-C4 179°; S5-C6-N7-C8 1°; C6-N7-C8-O9 0°; N7-C8-C10-Cl11 2°; O1-C2-C19-C20 -19°, 1.38
3: O1-C2-C3-C4 -10°; S5-C6-N7-C8 -178°; C6-N7-C8-O9 1°; N7-C8-C10-Cl11 -16°; O1-C2-C19-C20 -4°, 5.57
4: O1-C2-C3-C4 177°; S5-C6-N7-C8 -177°; C6-N7-C8-O9 0°; N7-C8-C10-Cl11 8°; O1-C2-C19-C20 -19°, 11.54
5: O1-C2-C3-C4 178°; S5-C6-N7-C8 -177°; C6-N7-C8-O9 -1°; N7-C8-C10-Cl11 12°; O1-C2-C19-C20 -20°, 11.72

COCc1cc(P(C)C)on1

1: C1-O2-C3-C4 69°; O2-C3-C4-C5 53°; C5-C6-P7-C8 -129°, 0.00
2: C1-O2-C3-C4 -69°; O2-C3-C4-C5 -56°; C5-C6-P7-C8 119°, 2.47
3: C1-O2-C3-C4 -180°; O2-C3-C4-C5 43°; C5-C6-P7-C8 -133°, 2.76

CNc1ccc(/C=C\c2ccccc2)cn1

1: C1-N2-C3-C4 168°; C5-C6-C7-C8 30°; C7-C8-C9-C10 -138°, 0.00
2: C1-N2-C3-C4 170°; C5-C6-C7-C8 -32°; C7-C8-C9-C10 140°, 0.15
3: C1-N2-C3-C4 168°; C5-C6-C7-C8 145°; C7-C8-C9-C10 141°, 2.66
4: C1-N2-C3-C4 -169°; C5-C6-C7-C8 143°; C7-C8-C9-C10 -40°, 2.77